**Computed vibrations (gas phase, harmonic)**

C[C@H]1[C@H](CN)[C@H]2OCO[C@H](C(=O)N3C[C@@H]3Br)[C@@]2(O)C[C@H]1O, C13H21BrN2O5:

Frequencies (harmonic, cm-1): 2, 40, 51, 68, 75, 117, 127, 146, 172, 178, 198, 203, 216, 234, 244, 255, 260, 292, 297, 312, 327, 354, 368, 387, 397, 450, 472, 487, 534, 539, 564, 581, 611, 621, 640, 642, 686, 724, 763, 788, 836, 860, 876, 903, 923, 939, 945, 964, 991, 999, 1001, 1013, 1025, 1037, 1079, 1080, 1088, 1095, 1104, 1116, 1126, 1134, 1141, 1151, 1164, 1188, 1191, 1202, 1218, 1231, 1266, 1283, 1284, 1306, 1315, 1317, 1328, 1336, 1350, 1356, 1364, 1382, 1388, 1406, 1411, 1417, 1420, 1422, 1443, 1446, 1465, 1474, 1502, 1507, 1510, 1519, 1525, 1659, 1736, 2961, 3014, 3015, 3029, 3039, 3051, 3052, 3066, 3077, 3085, 3109, 3110, 3123, 3130, 3148, 3216, 3236, 3504, 3592, 3728, 3745
Zero-point energy: 220.4 kcal/mol
Entropy at 298.15 K (vibrations below 60 cm^-1 counted as 60): 614.3 J/(mol K)
Rotational constants (GHz): 0.567, 0.124, 0.114

C[C@H]1[C@H](CN)[C@H]2OCO[C@H](C(=O)N3C[C@@H]3Br)[C@@]2(O)C[C@@H]1O, C13H21BrN2O5:

Frequencies (harmonic, cm-1): 24, 52, 56, 71, 86, 96, 124, 130, 173, 188, 209, 215, 228, 248, 252, 255, 264, 269, 299, 306, 317, 346, 361, 363, 381, 404, 448, 487, 494, 501, 512, 592, 598, 640, 660, 689, 742, 774, 795, 819, 821, 866, 879, 904, 920, 933, 953, 962, 969, 974, 1008, 1027, 1051, 1060, 1078, 1090, 1093, 1097, 1111, 1121, 1126, 1129, 1144, 1162, 1166, 1179, 1208, 1217, 1222, 1237, 1260, 1278, 1281, 1297, 1304, 1326, 1330, 1335, 1355, 1359, 1365, 1377, 1379, 1393, 1403, 1407, 1413, 1423, 1443, 1457, 1480, 1497, 1500, 1505, 1518, 1522, 1528, 1650, 1765, 3004, 3021, 3027, 3033, 3034, 3035, 3039, 3048, 3091, 3098, 3101, 3105, 3142, 3143, 3154, 3211, 3248, 3339, 3508, 3592, 3841
Zero-point energy: 220.4 kcal/mol
Entropy at 298.15 K (vibrations below 60 cm^-1 counted as 60): 613.7 J/(mol K)
Rotational constants (GHz): 0.379, 0.211, 0.163

Oc1cnnc(OC(F)(F)F)c1CCC[C@H]1N[C@H]2CCCC[C@H]12, C15H20F3N3O2:

Frequencies (harmonic, cm-1): 18, 29, 39, 61, 64, 79, 99, 132, 155, 166, 199, 234, 249, 263, 277, 295, 327, 340, 350, 370, 400, 416, 429, 445, 488, 491, 513, 539, 558, 568, 597, 622, 633, 642, 656, 694, 766, 781, 785, 806, 809, 830, 836, 851, 870, 900, 908, 926, 929, 936, 944, 976, 1006, 1018, 1044, 1060, 1073, 1074, 1091, 1095, 1108, 1134, 1168, 1173, 1186, 1195, 1208, 1221, 1226, 1233, 1246, 1256, 1262, 1263, 1269, 1277, 1304, 1323, 1328, 1337, 1349, 1358, 1365, 1371, 1375, 1380, 1381, 1386, 1398, 1409, 1427, 1456, 1463, 1480, 1486, 1492, 1493, 1502, 1503, 1510, 1513, 1618, 1645, 2979, 3010, 3023, 3024, 3029, 3031, 3037, 3039, 3048, 3058, 3070, 3081, 3085, 3088, 3089, 3094, 3108, 3160, 3200, 3482
Zero-point energy: 220.9 kcal/mol
Entropy at 298.15 K (vibrations below 60 cm^-1 counted as 60): 605.9 J/(mol K)
Rotational constants (GHz): 0.505, 0.126, 0.110

Oc1cnnc(OC(F)(F)F)c1CCC[C@H]1N[C@H]2CCCC[C@@H]12, C15H20F3N3O2:

Frequencies (harmonic, cm-1): 14, 29, 41, 57, 59, 80, 108, 133, 146, 169, 178, 210, 248, 250, 275, 290, 315, 333, 356, 366, 371, 405, 445, 451, 482, 504, 537, 540, 560, 584, 621, 621, 654, 657, 686, 705, 742, 775, 786, 794, 803, 810, 855, 868, 882, 891, 910, 922, 926, 949, 966, 976, 994, 1012, 1042, 1054, 1067, 1075, 1093, 1096, 1110, 1133, 1148, 1162, 1170, 1194, 1213, 1223, 1232, 1238, 1246, 1253, 1258, 1262, 1270, 1286, 1306, 1319, 1328, 1344, 1344, 1357, 1365, 1368, 1371, 1378, 1380, 1391, 1393, 1397, 1403, 1433, 1458, 1479, 1486, 1494, 1498, 1505, 1508, 1510, 1517, 1619, 1649, 3014, 3016, 3019, 3030, 3032, 3038, 3044, 3046, 3065, 3071, 3080, 3085, 3087, 3088, 3090, 3100, 3116, 3200, 3220, 3478
Zero-point energy: 221.1 kcal/mol
Entropy at 298.15 K (vibrations below 60 cm^-1 counted as 60): 607.7 J/(mol K)
Rotational constants (GHz): 0.506, 0.131, 0.117

Oc1cnnc(OC(F)(F)F)c1CCC[C@H]1N[C@@H]2CCCC[C@H]21, C15H20F3N3O2:

Frequencies (harmonic, cm-1): 15, 28, 38, 68, 72, 88, 106, 118, 151, 159, 178, 205, 247, 248, 270, 280, 322, 330, 332, 360, 370, 416, 447, 454, 484, 496, 502, 539, 558, 566, 580, 622, 635, 658, 694, 714, 763, 773, 780, 808, 822, 842, 847, 855, 871, 904, 907, 910, 917, 928, 964, 980, 1007, 1028, 1032, 1062, 1067, 1087, 1093, 1105, 1110, 1123, 1150, 1158, 1180, 1189, 1209, 1218, 1227, 1234, 1246, 1258, 1261, 1269, 1271, 1273, 1291, 1317, 1330, 1333, 1338, 1343, 1358, 1362, 1367, 1375, 1381, 1383, 1396, 1411, 1428, 1447, 1463, 1483, 1492, 1493, 1496, 1500, 1508, 1515, 1519, 1617, 1645, 2970, 3017, 3025, 3032, 3035, 3040, 3046, 3047, 3053, 3060, 3064, 3074, 3085, 3087, 3088, 3102, 3106, 3114, 3197, 3477
Zero-point energy: 220.7 kcal/mol
Entropy at 298.15 K (vibrations below 60 cm^-1 counted as 60): 607.4 J/(mol K)
Rotational constants (GHz): 0.550, 0.123, 0.113